Conformers (calculated, gas phase, atoms numbered as in the SMILES, hydrogens last, machine-learned potential, ±0.1 kcal/mol)

O=C(Br)CC(=O)C(F)F:

| conformer | shape | ΔE (kcal/mol) |
| --- | --- | --- |
| 1 | O1-C2-C4-C5 -105°; C2-C4-C5-O6 15°; C4-C5-C7-F8 -53° | 0.00 |
| 2 | O1-C2-C4-C5 -1°; C2-C4-C5-O6 119°; C4-C5-C7-F8 -23° | 0.16 |
| 3 | O1-C2-C4-C5 -3°; C2-C4-C5-O6 92°; C4-C5-C7-F8 -76° | 0.17 |

O=C(Br)CC(=O)c1ccc([N+](=O)[O-])cc1:

| conformer | shape | ΔE (kcal/mol) |
| --- | --- | --- |
| 1 | O1-C2-C4-C5 -127°; C2-C4-C5-O6 -125°; C4-C5-C7-C8 -168°; C9-C10-N11-O12 0° | 0.00 |
| 2 | O1-C2-C4-C5 7°; C2-C4-C5-O6 -109°; C4-C5-C7-C8 -178°; C9-C10-N11-O12 0° | 0.15 |
| 3 | O1-C2-C4-C5 -100°; C2-C4-C5-O6 8°; C4-C5-C7-C8 179°; C9-C10-N11-O12 -1° | 0.60 |

O=C(Br)CC(=O)c1ccco1:

| conformer | shape | ΔE (kcal/mol) |
| --- | --- | --- |
| 1 | O1-C2-C4-C5 2°; C2-C4-C5-O6 -109°; C4-C5-C7-C8 -178° | 0.00 |
| 2 | O1-C2-C4-C5 -137°; C2-C4-C5-O6 -128°; C4-C5-C7-C8 -179° | 0.24 |
| 3 | O1-C2-C4-C5 -103°; C2-C4-C5-O6 14°; C4-C5-C7-C8 -176° | 0.53 |
| 4 | O1-C2-C4-C5 -120°; C2-C4-C5-O6 -121°; C4-C5-C7-C8 4° | 1.20 |
| 5 | O1-C2-C4-C5 -2°; C2-C4-C5-O6 102°; C4-C5-C7-C8 0° | 1.77 |

O=C(CC(=O)B(O)O)B(O)O:

| conformer | shape | ΔE (kcal/mol) |
| --- | --- | --- |
| 1 | O1-C2-C3-C4 -64°; C2-C3-C4-O5 -119°; C3-C4-B6-O7 167°; C4-B6-O7-H14 3°; C4-B6-O8-H15 -11°; hydrogen bond O7-H···O5 2.27 Å; hydrogen bond O8-H···O1 1.86 Å | 0.00 |
| 2 | O1-C2-C3-C4 -92°; C2-C3-C4-O5 -92°; C3-C4-B6-O7 -20°; C4-B6-O7-H14 -6°; C4-B6-O8-H15 3°; hydrogen bond O7-H···O1 2.12 Å; hydrogen bond O10-H···O5 2.14 Å | 2.07 |
| 3 | O1-C2-C3-C4 -89°; C2-C3-C4-O5 -84°; C3-C4-B6-O7 -34°; C4-B6-O7-H14 -2°; C4-B6-O8-H15 179°; hydrogen bond O7-H···O1 2.01 Å; hydrogen bond O10-H···O5 2.03 Å | 2.22 |
| 4 | O1-C2-C3-C4 -19°; C2-C3-C4-O5 -135°; C3-C4-B6-O7 54°; C4-B6-O7-H14 179°; C4-B6-O8-H15 -179° | 13.49 |

O=C(CC(=O)B(O)O)Cc1ccccc1:

| conformer | shape | ΔE (kcal/mol) |
| --- | --- | --- |
| 1 | O1-C2-C3-C4 -82°; C2-C3-C4-O5 -131°; C3-C4-B6-O7 177°; C4-B6-O7-H18 1°; C4-B6-O8-H19 -7°; hydrogen bond O7-H···O5 2.24 Å; hydrogen bond O8-H···O1 1.92 Å | 0.00 |
| 2 | O1-C2-C3-C4 -70°; C2-C3-C4-O5 -115°; C3-C4-B6-O7 -14°; C4-B6-O7-H18 -11°; C4-B6-O8-H19 3°; hydrogen bond O7-H···O1 1.88 Å | 0.84 |
| 3 | O1-C2-C3-C4 92°; C2-C3-C4-O5 -65°; C3-C4-B6-O7 19°; C4-B6-O7-H18 179°; C4-B6-O8-H19 178° | 9.78 |

O=C(CC(=O)C(F)(F)F)C1CC1:

| conformer | shape | ΔE (kcal/mol) |
| --- | --- | --- |
| 1 | O1-C2-C3-C4 -128°; C2-C3-C4-O5 -91°; C3-C4-C6-F7 -54°; O1-C2-C10-C11 -26° | 0.00 |
| 2 | O1-C2-C3-C4 3°; C2-C3-C4-O5 -95°; C3-C4-C6-F7 81°; O1-C2-C10-C11 -35° | 0.01 |
| 3 | O1-C2-C3-C4 -1°; C2-C3-C4-O5 103°; C3-C4-C6-F7 -103°; O1-C2-C10-C11 -30° | 0.12 |